# Calculated conformers of CO/C=C\N(C)CN(C)C (isolated molecules, atoms numbered as in the SMILES, hydrogens last, ±0.1 kcal/mol)

conformer	shape	relative energy (kcal/mol)
1	C1-O2-C3-C4 -150°; C3-C4-N5-C6 14°; C4-N5-C7-N8 -93°; N5-C7-N8-C9 66°	0.00
2	C1-O2-C3-C4 158°; C3-C4-N5-C6 -31°; C4-N5-C7-N8 -61°; N5-C7-N8-C9 -67°	0.03
3	C1-O2-C3-C4 -157°; C3-C4-N5-C6 172°; C4-N5-C7-N8 154°; N5-C7-N8-C9 167°	0.19
4	C1-O2-C3-C4 -155°; C3-C4-N5-C6 149°; C4-N5-C7-N8 -158°; N5-C7-N8-C9 69°	0.63
5	C1-O2-C3-C4 -158°; C3-C4-N5-C6 -167°; C4-N5-C7-N8 -96°; N5-C7-N8-C9 67°	0.81